## Bond strengths (calculated, isolated molecules, 298.15 K, some bonds left out, ±0.5 kcal/mol)

### O=C(C=CCCl)OCCCO

bond: radicals formed, bond dissociation enthalpy (kcal/mol)
- C-H: O=C([C]=CCCl)OCCCO + [H], 113.0
- C-H: O=C(C=[C]CCl)OCCCO + [H], 109.8
- O-H: [O]CCCOC(=O)C=CCCl + [H], 107.4
- C-C: O=[C]OCCCO + [CH]=CCCl, 106.7
- C-O: O=[C]C=CCCl + [O]CCCO, 102.2
- C-H: O=C(C=CCCl)O[CH]CCO + [H], 100.9
- C-C: [CH]=CC(=O)OCCCO + [CH2]Cl, 100.5
- C-H: O=C(C=CCCl)OC[CH]CO + [H], 100.0
- C-O: [CH2]CCOC(=O)C=CCCl + [OH], 97.0
- C-H: O=C(C=CCCl)OCC[CH]O + [H], 96.9
- C-O: [O]C(=O)C=CCCl + [CH2]CCO, 93.2
- C-C: [CH2]OC(=O)C=CCCl + [CH2]CO, 92.2
- C-C: [CH2]COC(=O)C=CCCl + [CH2]O, 90.5
- C-H: O=C(C=C[CH]Cl)OCCCO + [H], 82.3
- C-Cl: [CH2]C=CC(=O)OCCCO + [Cl], 66.4

### O=C(C=CCF)OCB(O)O

- O-H: [O]B(O)COC(=O)C=CCF + [H], 115.6
- C-H: O=C([C]=CCF)OCB(O)O + [H], 114.5
- C-H: O=C(C=[C]CF)OCB(O)O + [H], 111.5
- C-C: O=[C]OCB(O)O + [CH]=CCF, 106.9
- C-C: [CH]=CC(=O)OCB(O)O + [CH2]F, 103.5
- C-B: [CH2]OC(=O)C=CCF + O[B]O, 101.5
- C-O: O=[C]C=CCF + [O]CB(O)O, 96.7
- C-F: [CH2]C=CC(=O)OCB(O)O + [F], 94.2
- C-H: O=C(C=CCF)O[CH]B(O)O + [H], 91.9
- C-O: [O]C(=O)C=CCF + [CH2]B(O)O, 84.1
- C-H: O=C(C=C[CH]F)OCB(O)O + [H], 81.6

### O=C(C=CCF)OCOC(F)(F)F

- C-F: O=C(C=CCF)OCO[C](F)F + [F], 127.4
- C-H: O=C([C]=CCF)OCOC(F)(F)F + [H], 113.5
- C-H: O=C(C=[C]CF)OCOC(F)(F)F + [H], 110.9
- C-C: O=[C]OCOC(F)(F)F + [CH]=CCF, 106.5
- C-C: [CH]=CC(=O)OCOC(F)(F)F + [CH2]F, 103.3
- C-H: O=C(C=CCF)O[CH]OC(F)(F)F + [H], 100.2
- C-O: [O]COC(=O)C=CCF + F[C](F)F, 100.0
- C-O: [CH2]OC(=O)C=CCF + [O]C(F)(F)F, 97.5
- C-O: O=[C]C=CCF + [O]COC(F)(F)F, 95.8
- C-F: [CH2]C=CC(=O)OCOC(F)(F)F + [F], 94.0
- C-O: [O]C(=O)C=CCF + [CH2]OC(F)(F)F, 90.2
- C-H: O=C(C=C[CH]F)OCOC(F)(F)F + [H], 82.0

### O=C(C=CCO)OCB(O)O

- B-O: O=C(C=CCO)OC[B]O + [OH], 150.4
- O-H: [O]B(O)COC(=O)C=CCO + [H], 115.7
- C-H: O=C([C]=CCO)OCB(O)O + [H], 112.6
- C-H: O=C(C=[C]CO)OCB(O)O + [H], 111.3
- C-C: O=[C]OCB(O)O + [CH]=CCO, 106.7
- O-H: [O]CC=CC(=O)OCB(O)O + [H], 104.9
- C-B: [CH2]OC(=O)C=CCO + O[B]O, 101.6
- C-C: [CH]=CC(=O)OCB(O)O + [CH2]O, 99.2
- C-O: O=[C]C=CCO + [O]CB(O)O, 96.6
- C-H: O=C(C=CCO)O[CH]B(O)O + [H], 92.1
- C-O: [O]C(=O)C=CCO + [CH2]B(O)O, 83.7
- C-O: [CH2]C=CC(=O)OCB(O)O + [OH], 76.4
- C-H: O=C(C=C[CH]O)OCB(O)O + [H], 76.2

### O=C(C=CCO)OCOC(F)(F)F

- C-F: O=C(C=CCO)OCO[C](F)F + [F], 127.6
- C-H: O=C([C]=CCO)OCOC(F)(F)F + [H], 111.9
- C-H: O=C(C=[C]CO)OCOC(F)(F)F + [H], 107.0
- C-C: O=[C]OCOC(F)(F)F + [CH]=CCO, 106.0
- O-H: [O]CC=CC(=O)OCOC(F)(F)F + [H], 105.7
- C-H: O=C(C=CCO)O[CH]OC(F)(F)F + [H], 99.7
- C-O: [O]COC(=O)C=CCO + F[C](F)F, 99.7
- C-C: [CH]=CC(=O)OCOC(F)(F)F + [CH2]O, 98.7
- C-O: [CH2]OC(=O)C=CCO + [O]C(F)(F)F, 97.3
- C-O: O=[C]C=CCO + [O]COC(F)(F)F, 95.4
- C-O: [O]C(=O)C=CCO + [CH2]OC(F)(F)F, 89.5
- C-O: [CH2]C=CC(=O)OCOC(F)(F)F + [OH], 76.0
- C-H: O=C(C=C[CH]O)OCOC(F)(F)F + [H], 69.2

### O=C(C=CCO)OCc1ccc([N+](=O)[O-])cc1

- C-H: O=C(C=CCO)OCc1c[c]c([N+](=O)[O-])cc1 + [H], 115.5
- C-H: O=C(C=CCO)OCc1[c]cc([N+](=O)[O-])cc1 + [H], 113.6
- C-H: O=C([C]=CCO)OCc1ccc([N+](=O)[O-])cc1 + [H], 112.3
- C-H: O=C(C=[C]CO)OCc1ccc([N+](=O)[O-])cc1 + [H], 107.8
- C-C: O=[C]OCc1ccc([N+](=O)[O-])cc1 + [CH]=CCO, 106.9
- O-H: [O]CC=CC(=O)OCc1ccc([N+](=O)[O-])cc1 + [H], 105.6
- C-C: [CH2]OC(=O)C=CCO + O=[N+]([O-])c1cc[c]cc1, 102.0
- C-C: [CH]=CC(=O)OCc1ccc([N+](=O)[O-])cc1 + [CH2]O, 99.9
- C-O: O=[C]C=CCO + [O]Cc1ccc([N+](=O)[O-])cc1, 99.8
- C-H: O=C(C=CCO)O[CH]c1ccc([N+](=O)[O-])cc1 + [H], 84.2
- C-O: [CH2]C=CC(=O)OCc1ccc([N+](=O)[O-])cc1 + [OH], 77.2
- C-O: [O]C(=O)C=CCO + [CH2]c1ccc([N+](=O)[O-])cc1, 75.5
- C-H: O=C(C=C[CH]O)OCc1ccc([N+](=O)[O-])cc1 + [H], 70.4